Computed bond lengths and angles (isolated molecules, atoms numbered as in the SMILES, hydrogens last)

**CN(C)[C@@H]1CCC[C@H]2CC[C@]21S**

bond,length (Å)
C1-N2,1.456
N2-C3,1.456
N2-C4,1.467
C4-C5,1.527
C5-C6,1.525
C6-C7,1.520
C7-C8,1.513
C8-C9,1.542
C9-C10,1.543
C10-C11,1.559
C11-S12,1.814
C11-C4,1.550
C11-C8,1.558

angle,value (degrees)
C1-N2-C3,108.8
C1-N2-C4,112.8
C3-N2-C4,111.7
N2-C4-C5,112.2
N2-C4-C11,111.8
C5-C4-C11,110.8
C4-C5-C6,110.9
C5-C6-C7,110.8
C6-C7-C8,111.7
C7-C8-C9,122.8
C7-C8-C11,118.9
C9-C8-C11,88.6
C8-C9-C10,87.8
C9-C10-C11,88.5

**CN(C)[C@@H]1CCC[C@@H]2CCC[C@@H]2C1**

bond,length (Å)
C1-N2,1.453
N2-C3,1.450
N2-C4,1.472
C4-C5,1.524
C5-C6,1.525
C6-C7,1.528
C7-C8,1.524
C8-C9,1.538
C9-C10,1.524
C10-C11,1.524
C11-C12,1.540
C12-C13,1.524
C13-C4,1.536
C12-C8,1.563

angle,value (degrees)
C1-N2-C3,109.9
C1-N2-C4,113.8
C3-N2-C4,112.2
N2-C4-C5,109.5
N2-C4-C13,113.9
C5-C4-C13,112.8
C4-C5-C6,115.1
C5-C6-C7,115.1
C6-C7-C8,115.1
C7-C8-C9,111.8
C7-C8-C12,117.2
C9-C8-C12,105.1
C8-C9-C10,104.5
C9-C10-C11,101.8

**CN(C)[C@@H]1CCC[C@H]2CCC[C@@H]2C1**

bond,length (Å)
C1-N2,1.450
N2-C3,1.452
N2-C4,1.469
C4-C5,1.539
C5-C6,1.533
C6-C7,1.533
C7-C8,1.525
C8-C9,1.550
C9-C10,1.534
C10-C11,1.524
C11-C12,1.528
C12-C13,1.522
C13-C4,1.527
C12-C8,1.543

angle,value (degrees)
C1-N2-C3,109.9
C1-N2-C4,112.7
C3-N2-C4,114.2
N2-C4-C5,114.2
N2-C4-C13,109.2
C5-C4-C13,114.6
C4-C5-C6,113.2
C5-C6-C7,115.5
C6-C7-C8,114.8
C7-C8-C9,113.1
C7-C8-C12,113.6
C9-C8-C12,106.0
C8-C9-C10,105.5
C9-C10-C11,103.2

**CN(C)[C@@H]1CCC[C@@H]2CSN[C@@]21S(=O)(=O)c1ccccc1**

bond,length (Å)
C1-N2,1.452
N2-C3,1.456
N2-C4,1.465
C4-C5,1.525
C5-C6,1.520
C6-C7,1.519
C7-C8,1.532
C8-C9,1.533
C9-S10,1.813
S10-N11,1.755
N11-C12,1.448
C12-S13,1.886
S13=O14,1.439
S13=O15,1.438
S13-C16,1.771
C16:C17,1.391
C17:C18,1.388
C18:C19,1.393
C19:C20,1.391
C20:C21,1.391
C12-C4,1.541
C21:C16,1.392
C12-C8,1.542

angle,value (degrees)
C1-N2-C3,110.0
C1-N2-C4,111.7
C3-N2-C4,115.5
N2-C4-C5,115.5
N2-C4-C12,110.3
C5-C4-C12,111.8
C4-C5-C6,110.0
C5-C6-C7,109.5
C6-C7-C8,113.4
C7-C8-C9,109.4
C7-C8-C12,111.5
C9-C8-C12,107.2
C8-C9-S10,104.7
C9-S10-N11,94.3

**CN(C)[C@@H]1CCC[C@@H]2SCC[C@H]21**

bond,length (Å)
C1-N2,1.451
N2-C3,1.450
N2-C4,1.463
C4-C5,1.537
C5-C6,1.529
C6-C7,1.530
C7-C8,1.516
C8-S9,1.819
S9-C10,1.834
C10-C11,1.530
C11-C12,1.518
C12-C4,1.523
C12-C8,1.524

angle,value (degrees)
C1-N2-C3,110.3
C1-N2-C4,114.5
C3-N2-C4,112.4
N2-C4-C5,115.8
N2-C4-C12,111.8
C5-C4-C12,108.4
C4-C5-C6,111.8
C5-C6-C7,111.9
C6-C7-C8,108.4
C7-C8-S9,115.1
C7-C8-C12,111.6
S9-C8-C12,104.8
C8-S9-C10,93.4
S9-C10-C11,106.9

**CN(C)[C@@H]1CCC[C@H]2SCC[C@H]12**

bond,length (Å)
C1-N2,1.457
N2-C3,1.455
N2-C4,1.474
C4-C5,1.537
C5-C6,1.528
C6-C7,1.526
C7-C8,1.516
C8-S9,1.823
S9-C10,1.828
C10-C11,1.526
C11-C12,1.523
C12-C4,1.539
C12-C8,1.526

angle,value (degrees)
C1-N2-C3,107.1
C1-N2-C4,110.2
C3-N2-C4,114.9
N2-C4-C5,114.5
N2-C4-C12,111.8
C5-C4-C12,106.8
C4-C5-C6,114.7
C5-C6-C7,111.3
C6-C7-C8,108.2
C7-C8-S9,113.7
C7-C8-C12,111.7
S9-C8-C12,105.4
C8-S9-C10,93.8
S9-C10-C11,106.0